## Heats of reaction, computed (isolated molecules, 298.15 K, ±0.03 eV)

reaction,heat of reaction (eV),Gibbs energy of reaction (eV),log10 K
COCSC1SC1F + OO (hydrogen peroxide) = COCSC1C(F)S1=O + O (water),-2.006,-1.949,32.9
COCSC1SC1F + ClCl (chlorine) = FC1SC1SCOCCl + Cl (hydrogen chloride),-1.372,-1.330,22.5
COCSc1ccoc1 + OO (hydrogen peroxide) = COCS(=O)c1ccoc1 + O (water),-2.006,-1.960,33.1
COCSc1ccoc1 + O[N+](=O)[O-] (nitric acid) = COCSc1ccoc1[N+](=O)[O-] + O (water),-1.009,-0.930,15.7
COC[Si](C)(COC)c1cc(C)c(N(C)C)c(C)c1F + O[N+](=O)[O-] (nitric acid) = COC[Si](C)(COC)c1c(F)c(C)c(N(C)C)c(C)c1[N+](=O)[O-] + O (water),-1.164,-1.052,17.8
COC[Si](C)(COC)c1cc(C)c(N(C)C)c(C)c1F + ClCl (chlorine) = COC[Si](C)(COC)c1cc(C)c(N(C)CCl)c(C)c1F + Cl (hydrogen chloride),-1.516,-1.466,24.8